## Reaction enthalpies from bond strengths, calculated (isolated molecules, 298.15 K, bond dissociation enthalpies in kcal/mol, ±0.5 kcal/mol)

CC(Cl)CS(C)(=O)=O + OO (hydrogen peroxide) → CS(=O)(=O)O + CC(Cl)CO; broken S-C in CC(Cl)CS(C)(=O)=O 70.3, O-O in OO (hydrogen peroxide) 50.1; formed S-O in CS(=O)(=O)O 90.4, C-O in CC(Cl)CO 95.3; ΔH 120.4 - 185.7 = -65.3 kcal/mol

CC(Cl)OC(F)(F)F + Cl (hydrogen chloride) → FC(F)(F)OC(Cl)CCl + [H][H] (hydrogen); broken C-H in CC(Cl)OC(F)(F)F 103.4, Cl-H in Cl (hydrogen chloride) 103.0; formed C-Cl in FC(F)(F)OC(Cl)CCl 83.3, H-H in [H][H] (hydrogen) 104.1; ΔH 206.4 - 187.4 = 19.0 kcal/mol